Calculated vibrations of C#C[C@H]1OCCC[C@@H](C(=O)Oc2nn[nH]n2)S1, C9H10N4O3S (isolated molecules, harmonic):

Vibrational wavenumbers, cm⁻¹: 19, 34, 52, 55, 76, 100, 121, 159, 185, 219, 232, 287, 300, 330, 364, 383, 448, 452, 479, 502, 589, 617, 647, 650, 683, 698, 732, 741, 768, 790, 812, 851, 899, 905, 927, 976, 990, 1036, 1044, 1067, 1084, 1116, 1135, 1139, 1148, 1201, 1205, 1238, 1264, 1273, 1282, 1321, 1335, 1372, 1380, 1395, 1406, 1416, 1480, 1490, 1498, 1507, 1557, 1836, 2172, 3036, 3046, 3055, 3082, 3091, 3098, 3105, 3112, 3461, 3662
Zero-point energy: 124.7 kcal/mol
Entropy at 298.15 K (vibrations below 60 cm^-1 counted as 60): 532.5 J/(mol K)
Rotational constants (GHz): 0.994, 0.215, 0.190